## Computed deprotonation enthalpy by substituent (isolated molecules, 298.15 K, machine-learned potential, ±2 kJ/mol)

substituent: molecule, product, deprotonation enthalpy (kJ/mol)
tert-butyl: CC(=O)OC(CC(C)(C)C)C(C)(C)C, [CH2-]C(=O)OC(CC(C)(C)C)C(C)(C)C, 1536
acetamido: CC(=O)NCC(OC(C)=O)C(C)(C)C, [CH2-]C(=O)OC(CNC(C)=O)C(C)(C)C, 1490
H: CC(=O)OC(C)C(C)(C)C, [CH2-]C(=O)OC(C)C(C)(C)C, 1552
acetyl: CC(=O)CC(OC(C)=O)C(C)(C)C, [CH2-]C(=O)OC(CC(C)=O)C(C)(C)C, 1516
formyl: CC(=O)OC(CC=O)C(C)(C)C, [CH2-]C(=O)OC(CC=O)C(C)(C)C, 1521
cyclobutyl: CC(=O)OC(CC1CCC1)C(C)(C)C, [CH2-]C(=O)OC(CC1CCC1)C(C)(C)C, 1540